Isomers of C8H18N2O (calculated, isolated molecules, 298.15 K, from a machine-learned potential, ±0.2 kcal/mol):

isomer	enthalpy above the lowest of these (kcal/mol)
COC/C=C/N(C)CN(C)C	0.0
COC/C=C\N(C)CN(C)C	4.0